Heats of reaction, calculated (gas phase, 298.15 K, from a machine-learned potential, ±0.7 kcal/mol)

reaction	type	reaction enthalpy (kcal/mol)
NCC(=O)OCCC(=O)O + methanol (CO) -> COC(=O)CCOC(=O)CN + water (O)	esterification with methanol	-4.4
NCC(=O)OCCC(=O)O + chlorine (ClCl) -> NCC(=O)OCC(Cl)C(=O)O + hydrogen chloride (Cl)	chlorination of a saturated carbon	-24.3
NCC(=O)OCCC(=O)O -> CCOC(=O)CN + carbon dioxide (O=C=O)	loss of carbon dioxide	-7.7
NCC(=O)OCCC(=O)O + methylamine (CN) -> CNC(=O)CCOC(=O)CN + water (O)	condensation of the acid with methylamine	-6.8
NCC(=O)OCCC(=O)O + methane (C) -> acetic acid (CC(=O)O) + CCOC(=O)CN	exchange of groups with methane	1.4
NCC(=O)OCCC(=O)O + chlorine (ClCl) -> NCC(=O)OC(Cl)CC(=O)O + hydrogen chloride (Cl)	chlorination of a saturated carbon	-27.6
NCC(=O)OCCC(=O)O + water (O) -> glycine (NCC(=O)O) + O=C(O)CCO	hydrolysis of the C(=O)-O bond	1.8
NCC(=O)OCCC(=O)O + methane (C) -> CCCOC(=O)CN + formic acid (O=CO)	exchange of groups with methane	8.9
C#CCCC[N+](=O)[O-] + hydrogen ([H][H]) -> C=CCCC[N+](=O)[O-]	hydrogenation of the C#C bond to C=C	-40.3
C#CCCC[N+](=O)[O-] + chlorine (ClCl) -> C#CCC(Cl)C[N+](=O)[O-] + hydrogen chloride (Cl)	chlorination of a saturated carbon	-27.8
C#CCCC[N+](=O)[O-] + methane (C) -> ethylacetylene (C#CCC) + CC[N+](=O)[O-]	exchange of groups with methane	3.1
C#CCCC[N+](=O)[O-] + 3 hydrogen ([H][H]) -> C#CCCCN + 2 water (O)	reduction of the nitro group with hydrogen	-102.5
C#CCCC[N+](=O)[O-] + chlorine (ClCl) -> C#CCCC(Cl)[N+](=O)[O-] + hydrogen chloride (Cl)	chlorination of a saturated carbon	-24.9
C#CCCC[N+](=O)[O-] + methane (C) -> C#CCCC + nitromethane (C[N+](=O)[O-])	exchange of groups with methane	4.9
CS(=O)(=O)c1cc(C#N)ccn1 + nitric acid (O[N+](=O)[O-]) -> CS(=O)(=O)c1cc(C#N)c([N+](=O)[O-])cn1 + water (O)	nitration of the aromatic ring with nitric acid	-19.8
CS(=O)(=O)c1cc(C#N)ccn1 + chlorine (ClCl) -> CS(=O)(=O)c1nccc(C#N)c1Cl + hydrogen chloride (Cl)	chlorination of the aromatic ring	-22.7
CS(=O)(=O)c1cc(C#N)ccn1 + chlorine (ClCl) -> CS(=O)(=O)c1cc(C#N)c(Cl)cn1 + hydrogen chloride (Cl)	chlorination of the aromatic ring	-26.1
CS(=O)(=O)c1cc(C#N)ccn1 + water (O) -> CS(=O)(=O)c1cc(C(N)=O)ccn1	addition of water to the C≡N bond	-20.8
CS(=O)(=O)c1cc(C#N)ccn1 + chlorine (ClCl) -> N#Cc1ccnc(S(=O)(=O)CCl)c1 + hydrogen chloride (Cl)	chlorination of a saturated carbon	-22.9
CS(=O)(=O)c1cc(C#N)ccn1 + nitric acid (O[N+](=O)[O-]) -> CS(=O)(=O)c1cc(C#N)cc([N+](=O)[O-])n1 + water (O)	nitration of the aromatic ring with nitric acid	-24.5
CS(=O)(=O)c1cc(C#N)ccn1 + methane (C) -> hydrogen cyanide (C#N) + Cc1ccnc(S(C)(=O)=O)c1	exchange of groups with methane	3.4
CC(=O)NCCCCON=O + chlorine (ClCl) -> CC(=O)NC(Cl)CCCON=O + hydrogen chloride (Cl)	chlorination of a saturated carbon	-29.3
CC(=O)NCCCCON=O + methane (C) -> CCCCON=O + N-methylacetamide (CNC(C)=O)	exchange of groups with methane	6.1
CC(=O)NCCCCON=O + methane (C) -> CCCCNC(C)=O + methyl nitrite (CON=O)	exchange of groups with methane	7.3
CC(=O)NCCCCON=O + water (O) -> CC(=O)NCCCCO + O=NO	hydrolysis of the nitrite	3.9
CC(=O)NCCCCON=O + water (O) -> acetic acid (CC(=O)O) + NCCCCON=O	hydrolysis of the C(=O)-N bond	7.3
CC(=O)Nc1cc(CN)on1 + methane (C) -> ethane (CC) + NCc1cc(NC=O)no1	exchange of groups with methane	9.2
CC(=O)Nc1cc(CN)on1 + nitric acid (O[N+](=O)[O-]) -> CC(=O)Nc1noc(CN)c1[N+](=O)[O-] + water (O)	nitration of the aromatic ring with nitric acid	-24.6
CC(=O)Nc1cc(CN)on1 + chlorine (ClCl) -> CC(=O)Nc1noc(CN)c1Cl + hydrogen chloride (Cl)	chlorination of the aromatic ring	-23.0
CC(=O)Nc1cc(CN)on1 + chlorine (ClCl) -> NCc1cc(NC(=O)CCl)no1 + hydrogen chloride (Cl)	chlorination of a saturated carbon	-26.0
CC(=O)Nc1cc(CN)on1 + chlorine (ClCl) -> CC(=O)Nc1cc(C(N)Cl)on1 + hydrogen chloride (Cl)	chlorination of a saturated carbon	-31.3
CC(=O)Nc1cc(CN)on1 + water (O) -> acetic acid (CC(=O)O) + NCc1cc(N)no1	hydrolysis of the C(=O)-N bond	1.9
COC(=O)c1cccnc1S(C)(=O)=O + nitric acid (O[N+](=O)[O-]) -> COC(=O)c1c([N+](=O)[O-])ccnc1S(C)(=O)=O + water (O)	nitration of the aromatic ring with nitric acid	-22.2
COC(=O)c1cccnc1S(C)(=O)=O + chlorine (ClCl) -> COC(=O)c1cccnc1S(=O)(=O)CCl + hydrogen chloride (Cl)	chlorination of a saturated carbon	-22.9
COC(=O)c1cccnc1S(C)(=O)=O + chlorine (ClCl) -> COC(=O)c1c(Cl)ccnc1S(C)(=O)=O + hydrogen chloride (Cl)	chlorination of the aromatic ring	-26.3
COC(=O)c1cccnc1S(C)(=O)=O + water (O) -> methanol (CO) + CS(=O)(=O)c1ncccc1C(=O)O	hydrolysis of the C(=O)-O bond	5.9
COC(=O)c1cccnc1S(C)(=O)=O + methane (C) -> methyl formate (COC=O) + Cc1cccnc1S(C)(=O)=O	exchange of groups with methane	3.2
COC(=O)c1cccnc1S(C)(=O)=O + chlorine (ClCl) -> COC(=O)c1ccc(Cl)nc1S(C)(=O)=O + hydrogen chloride (Cl)	chlorination of the aromatic ring	-29.7
COC(=O)c1cccnc1S(C)(=O)=O + nitric acid (O[N+](=O)[O-]) -> COC(=O)c1cc([N+](=O)[O-])cnc1S(C)(=O)=O + water (O)	nitration of the aromatic ring with nitric acid	-25.3
COC(=O)c1cccnc1S(C)(=O)=O + chlorine (ClCl) -> CS(=O)(=O)c1ncccc1C(=O)OCCl + hydrogen chloride (Cl)	chlorination of a saturated carbon	-27.8
C=C(O)CP(C)C + methane (C) -> vinyl alcohol (C=CO) + CCP(C)C	exchange of groups with methane	8.4
C=C(O)CP(C)C + hydrogen chloride (Cl) -> CP(C)CC(C)(O)Cl	addition of hydrogen chloride to the C=C bond	-17.4
C=C(O)CP(C)C + hydrogen chloride (Cl) -> CP(C)CC(O)CCl	addition of hydrogen chloride to the C=C bond	-9.8
C=C(O)CP(C)C + chlorine (ClCl) -> C=C(O)C(Cl)P(C)C + hydrogen chloride (Cl)	chlorination of a saturated carbon	-28.0
C=C(O)CP(C)C + water (O) -> CP(C)CC(O)CO	addition of water to the C=C bond	-5.0
C=C(O)CP(C)C + hydrogen bromide (Br) -> CP(C)CC(C)(O)Br	addition of hydrogen bromide to the C=C bond	-18.7
C=C(O)CP(C)C + chlorine (ClCl) -> C=C(O)CP(C)CCl + hydrogen chloride (Cl)	chlorination of a saturated carbon	-27.0
C=C(O)CP(C)C + hydrogen bromide (Br) -> CP(C)CC(O)CBr	addition of hydrogen bromide to the C=C bond	-12.0
CCc1cc(NC(C)=O)cc(C(=O)OC)c1 + nitric acid (O[N+](=O)[O-]) -> CCc1cc(C(=O)OC)cc(NC(C)=O)c1[N+](=O)[O-] + water (O)	nitration of the aromatic ring with nitric acid	-26.6
CCc1cc(NC(C)=O)cc(C(=O)OC)c1 + methane (C) -> ethane (CC) + COC(=O)c1cc(C)cc(NC(C)=O)c1	exchange of groups with methane	2.8
CCc1cc(NC(C)=O)cc(C(=O)OC)c1 + chlorine (ClCl) -> COC(=O)c1cc(NC(C)=O)cc(C(C)Cl)c1 + hydrogen chloride (Cl)	chlorination of a saturated carbon	-29.9
CCc1cc(NC(C)=O)cc(C(=O)OC)c1 + nitric acid (O[N+](=O)[O-]) -> CCc1cc(NC(C)=O)c([N+](=O)[O-])c(C(=O)OC)c1 + water (O)	nitration of the aromatic ring with nitric acid	-24.4
CCc1cc(NC(C)=O)cc(C(=O)OC)c1 + water (O) -> acetic acid (CC(=O)O) + CCc1cc(N)cc(C(=O)OC)c1	hydrolysis of the C(=O)-N bond	1.7
CCc1cc(NC(C)=O)cc(C(=O)OC)c1 + chlorine (ClCl) -> CCc1cc(NC(=O)CCl)cc(C(=O)OC)c1 + hydrogen chloride (Cl)	chlorination of a saturated carbon	-26.8
CCc1cc(NC(C)=O)cc(C(=O)OC)c1 + chlorine (ClCl) -> CCc1cc(NC(C)=O)c(Cl)c(C(=O)OC)c1 + hydrogen chloride (Cl)	chlorination of the aromatic ring	-24.9
CCc1cc(NC(C)=O)cc(C(=O)OC)c1 + water (O) -> CCc1cc(NC(C)=O)cc(C(=O)O)c1 + methanol (CO)	hydrolysis of the C(=O)-O bond	4.9